Enthalpies of homolysis of CC(C)C1CCC(C(=O)O)C(C2CC2)C1, computed (gas phase, 298.15 K, machine-learned potential, ±3 kJ/mol):

bond,radicals formed,enthalpy of homolysis (kJ/mol)
C-C,C[CH]C (isopropyl radical) + O=C(O)C1CC[CH]CC1C1CC1,359
C-C,[CH3] (methyl radical) + C[CH]C1CCC(C(=O)O)C(C2CC2)C1,364
C-H,CC(C)C1CC[C](C(=O)O)C(C2CC2)C1 + [H] (hydrogen atom),387
C-C,CC(C)C1CC[CH]C(C2CC2)C1 + O=[C]O,388
C-H,C[C](C)C1CCC(C(=O)O)C(C2CC2)C1 + [H] (hydrogen atom),403
C-H,CC(C)[C]1CCC(C(=O)O)C(C2CC2)C1 + [H] (hydrogen atom),406
C-H,CC(C)C1CCC(C(=O)O)[C](C2CC2)C1 + [H] (hydrogen atom),407
C-H,CC(C)C1[CH]CC(C(=O)O)C(C2CC2)C1 + [H] (hydrogen atom),413
C-H,CC(C)C1[CH]C(C2CC2)C(C(=O)O)CC1 + [H] (hydrogen atom),414
C-C,CC(C)C1C[CH]C(C(=O)O)CC1 + [CH]1CC1,416
C-H,CC(C)C1C[CH]C(C(=O)O)C(C2CC2)C1 + [H] (hydrogen atom),418
C-H,[CH2]C(C)C1CCC(C(=O)O)C(C2CC2)C1 + [H] (hydrogen atom),423
C-H,CC(C)C1CCC(C(=O)O)C([C]2CC2)C1 + [H] (hydrogen atom),446
O-H,CC(C)C1CCC(C([O])=O)C(C2CC2)C1 + [H] (hydrogen atom),456
C-O,CC(C)C1CCC([C]=O)C(C2CC2)C1 + [OH] (hydroxyl radical),457
C-H,CC(C)C1CCC(C(=O)O)C(C2[CH]C2)C1 + [H] (hydrogen atom),457